Bonds broken and formed (calculated, gas phase, 298.15 K, bond dissociation enthalpies in kJ/mol, machine-learned potential, ±2 kJ/mol)

NCCC=NCc1ccccc1 + C -> CCC=NCc1ccccc1 + CN
Broken: C-C in NCCC=NCc1ccccc1 305.5, C-H in C 438.0
Formed: C-C in CCC=NCc1ccccc1 331.2, C-H in CN 387.8
ΔH = 743.5 - 719.0 = 24.5 kJ/mol

NCCN=CCCO + OO -> O + NCCN=C(O)CCO
Broken: H-C in NCCN=CCCO 406.8, O-O in OO 209.5
Formed: H-O in O 496.4, C-O in NCCN=C(O)CCO 454.8
ΔH = 616.3 - 951.2 = -334.9 kJ/mol